Bond lengths and angles, calculated (gas phase, atoms numbered as in the SMILES, hydrogens last)

[N-]=[N+]=NCCO:

bond,length (Å)
N1=N2,1.134
N2=N3,1.232
N3-C4,1.477
C4-C5,1.511
C5-O6,1.411

angle,value (degrees)
N1-N2-N3,174.2
N2-N3-C4,114.2
N3-C4-C5,106.8
C4-C5-O6,111.7

[N-]=[N+]=NCCl:

bond,length (Å)
N1=N2,1.130
N2=N3,1.241
N3-C4,1.444
C4-Cl5,1.792

angle,value (degrees)
N1-N2-N3,173.1
N2-N3-C4,113.7
N3-C4-Cl5,112.8

[N-]=[N+]=NCN:

bond,length (Å)
N1=N2,1.136
N2=N3,1.232
N3-C4,1.497
C4-N5,1.424

angle,value (degrees)
N1-N2-N3,175.2
N2-N3-C4,113.1
N3-C4-N5,111.8

[N-]=[N+]=NC[SiH3]:

bond,length (Å)
N1=N2,1.135
N2=N3,1.234
N3-C4,1.479
C4-Si5,1.881

angle,value (degrees)
N1-N2-N3,173.8
N2-N3-C4,114.0
N3-C4-Si5,108.3